**Isomers (computed, isolated molecules, 298.15 K)**

C13H23N3O2 (±1.2 kJ/mol)

isomer: enthalpy above the lowest of these (kJ/mol)
O=C(NC1CCCCC1)N1CNC[C@@H]2OCC[C@H]21: 14
O=C(NC1CCCCC1)N1CNC[C@@H]2OCC[C@@H]21: 0

C7H11ClO3S (±0.9 kJ/mol)

C=C[C@@H](OC/C=C\Cl)S(C)(=O)=O: 3
C=C[C@@H](OC/C=C/Cl)S(C)(=O)=O: 0

C7H16N2 (±0.8 kJ/mol)

CN(C)/C=C\CN(C)C: 18
CN(C)/C=C/CN(C)C: 0

C11H17F3O (±1 kJ/mol)

C=C[C@@H](C[C@H](C=C)C(C)C)OC(F)(F)F: 2
C=C[C@H](C[C@H](C=C)C(C)C)OC(F)(F)F: 0

C8H10OSi (±0.8 kJ/mol)

C=C([SiH3])/C=C\c1ccco1: 24
C=C([SiH3])/C=C/c1ccco1: 0

C11H10FNO2 (±3 kJ/mol)

COc1ccc(-c2cc(CF)no2)cc1: 260
C#Cc1c(C(=O)OC)[nH]c2c1[C@@H](F)CC2: 239
C#CCN[C@@H](C(=O)O)c1ccc(F)cc1: 233
O=C(O)C/N=C/C=C/c1ccc(F)cc1: 121
N#CCCC(=O)[C@@H](O)c1ccc(F)cc1: 118
NC(=O)CC(=O)/C=C/c1ccc(F)cc1: 68
N#Cc1ccc([C@@H](CCF)C(=O)O)cc1: 45
O=C1NC(=O)[C@@H](Cc2ccccc2)[C@@H]1F: 0